# Bond lengths and angles of C[C@H](Oc1ccc(Br)cc1S(C)(=O)=O)O[C@@H]1C[C@H]2CCC[C@H]2CS1, calculated (isolated molecules, atoms numbered as in the SMILES, hydrogens last)

bond	length (Å)
C1-C2	1.505
C2-O3	1.443
O3-C4	1.352
C4:C5	1.395
C5:C6	1.390
C6:C7	1.387
C7-Br8	1.886
C7:C9	1.387
C9:C10	1.390
C10-S11	1.773
S11-C12	1.763
S11=O13	1.433
S11=O14	1.434
C2-O15	1.381
O15-C16	1.430
C16-C17	1.514
C17-C18	1.528
C18-C19	1.530
C19-C20	1.543
C20-C21	1.547
C21-C22	1.535
C22-C23	1.521
C23-S24	1.810
C10:C4	1.402
S24-C16	1.812
C22-C18	1.535
C1-H25	1.088
C1-H26	1.088
C1-H27	1.088
C2-H28	1.093
C5-H29	1.079
C6-H30	1.080
C9-H31	1.080
C12-H32	1.086
C12-H33	1.085
C12-H34	1.088
C16-H35	1.090
C17-H36	1.091
C17-H37	1.092
C18-H38	1.091
C19-H39	1.091
C19-H40	1.090
C20-H41	1.088
C20-H42	1.089
C21-H43	1.090
C21-H44	1.089
C22-H45	1.096
C23-H46	1.090
C23-H47	1.090

angle	value (degrees)
C1-C2-O3	109.9
C1-C2-O15	108.3
O3-C2-O15	107.4
C2-O3-C4	119.0
O3-C4-C5	123.9
O3-C4-C10	117.3
C5-C4-C10	118.8
C4-C5-C6	120.3
C5-C6-C7	120.1
C6-C7-Br8	119.7
C6-C7-C9	120.6
Br8-C7-C9	119.7
C7-C9-C10	119.2
C9-C10-S11	117.3